**Calculated enthalpies of isomers (isolated molecules, 298.15 K)**

**C13H14O7S2 (±0.3 kcal/mol)**

isomer,ΔH relative to the lowest isomer listed (kcal/mol)
COc1cocc1/C(=C\c1occc1S(C)(=O)=O)S(C)(=O)=O,0.0
COc1cocc1/C(=C/c1occc1S(C)(=O)=O)S(C)(=O)=O,3.7

**C15H28OS (±0.3 kcal/mol)**

isomer,ΔH relative to the lowest isomer listed (kcal/mol)
CC(C)[C@@H]1CO[C@H](CSC2CCCCCC2)C1,0.0
CC(C)[C@@H]1CO[C@@H](CSC2CCCCCC2)C1,1.0

**C12H20N4OS (±0.3 kcal/mol)**

isomer,ΔH relative to the lowest isomer listed (kcal/mol)
CN[C@@H]1C[C@H]2CCSC[C@@]2(OCc2ncn[nH]2)C1,0.0
CN[C@@H]1C[C@H]2CCSC[C@]2(OCc2ncn[nH]2)C1,3.9
CN[C@@H]1C[C@@H]2CCSC[C@@]2(OCc2ncn[nH]2)C1,4.3
CN[C@@H]1C[C@@H]2CCSC[C@]2(OCc2ncn[nH]2)C1,5.8

**C10H20BO5P (±0.3 kcal/mol)**

isomer,ΔH relative to the lowest isomer listed (kcal/mol)
COC[C@@]1(C(=O)OCB(O)O)CC[C@@H]1P(C)C,0.0
COC[C@@]1(C(=O)OCB(O)O)CC[C@H]1P(C)C,0.0

**C6H12BN3O2S (±0.2 kcal/mol)**

isomer,ΔH relative to the lowest isomer listed (kcal/mol)
N#C[C@@H]1S[C@@H](B(O)O)CCN1CN,0.0
N#C[C@@H]1S[C@H](B(O)O)CCN1CN,3.3

**C11H14OS2 (±0.6 kcal/mol)**

isomer,ΔH relative to the lowest isomer listed (kcal/mol)
CSCSC(=O)CCc1ccccc1,0.0
C[S@@](=O)[C@H]1C=CCC[C@@H]1c1cccs1,30.6
C=C[C@@H](COC)S/C=C/c1cccs1,48.6

**C7H17NO2SSi (±0.5 kcal/mol)**

isomer,ΔH relative to the lowest isomer listed (kcal/mol)
C[S@@](=O)CN(C=O)C[Si](C)(C)C,0.0
C[S@@](=O)CC(=N)OC[Si](C)(C)C,9.2

**C15H28N2O2 (±0.8 kcal/mol)**

isomer,ΔH relative to the lowest isomer listed (kcal/mol)
CC[C@@]12C[C@@H](C(C)(C)C)CC[C@]1(N)C[C@@H](C(N)=O)O2,0.0
C=CCC[C@@]1(C(C)(C)CO)CCCN[C@H]1NC(C)=O,34.4
C1CCC(NC[C@@H]2CCNCO[C@@H]3OCCC[C@H]23)C1,46.7
ON[C@@]1(OC[C@H]2CC[C@@H]3CCCC[C@H]3C2)CCCN1,51.6